Heats of reaction, calculated (gas phase, 298.15 K, from a machine-learned potential, ±3 kJ/mol)

| reaction | type | heat of reaction (kJ/mol) | Gibbs energy of reaction (kJ/mol) |
| --- | --- | --- | --- |
| O=Cc1cccc(C(=O)OCC2CC2)c1 + C#N ⇌ N#CC(O)c1cccc(C(=O)OCC2CC2)c1 | addition of hydrogen cyanide to the carbonyl group | -36.3 | 8.7 |
| O=Cc1cccc(C(=O)OCC2CC2)c1 + NO ⇌ O=C(OCC1CC1)c1cccc(C=NO)c1 + O | oxime formation | -52.8 | -47.6 |
| O=Cc1cccc(C(=O)OCC2CC2)c1 + O ⇌ O=C(OCC1CC1)c1cccc(C(O)O)c1 | hydration of the carbonyl group | -14.7 | 32.6 |
| O=Cc1cccc(C(=O)OCC2CC2)c1 + ClCl ⇌ O=Cc1cccc(C(=O)OCC2CC2)c1Cl + Cl | chlorination of the aromatic ring | -91.3 | -89.3 |
| O=Cc1cccc(C(=O)OCC2CC2)c1 + CO ⇌ COC(O)c1cccc(C(=O)OCC2CC2)c1 | addition of methanol to the carbonyl group | -35.0 | 18.2 |
| O=Cc1cccc(C(=O)OCC2CC2)c1 + [H][H] ⇌ CC(C)COC(=O)c1cccc(C=O)c1 | opening of the three-membered ring with hydrogen | -159.0 | -126.1 |
| O=Cc1cccc(C(=O)OCC2CC2)c1 + ClCl ⇌ O=Cc1cccc(C(=O)OC(Cl)C2CC2)c1 + Cl | chlorination of a saturated carbon | -126.6 | -124.4 |
| O=Cc1cccc(C(=O)OCC2CC2)c1 + O[N+](=O)[O-] ⇌ O=Cc1ccc([N+](=O)[O-])c(C(=O)OCC2CC2)c1 + O | nitration of the aromatic ring with nitric acid | -93.9 | -88.9 |
| COCC(N)(O)[SiH3] + C ⇌ CC(N)(O)[SiH3] + COC | exchange of groups with methane | 30.2 | 22.9 |
| COCC(N)(O)[SiH3] ⇌ COC=C(N)[SiH3] + O | loss of water | 24.8 | -25.3 |
| COCC(N)(O)[SiH3] + ClCl ⇌ NC(O)([SiH3])COCCl + Cl | chlorination of a saturated carbon | -131.7 | -128.7 |
| COCC(N)(O)[SiH3] + ClCl ⇌ COC(Cl)C(N)(O)[SiH3] + Cl | chlorination of a saturated carbon | -137.1 | -134.5 |
| COCC(N)(O)[SiH3] + C ⇌ CCOC + NC(O)[SiH3] | exchange of groups with methane | 35.7 | 24.8 |
| CS(=O)(=O)COc1cccc(C#N)c1 + ClCl ⇌ CS(=O)(=O)COc1cccc(C#N)c1Cl + Cl | chlorination of the aromatic ring | -107.1 | -104.5 |
| CS(=O)(=O)COc1cccc(C#N)c1 + C ⇌ C#N + Cc1cccc(OCS(C)(=O)=O)c1 | exchange of groups with methane | 33.4 | 28.1 |
| CS(=O)(=O)COc1cccc(C#N)c1 + ClCl ⇌ CS(=O)(=O)COc1cc(C#N)ccc1Cl + Cl | chlorination of the aromatic ring | -111.1 | -109.2 |
| CS(=O)(=O)COc1cccc(C#N)c1 + O[N+](=O)[O-] ⇌ CS(=O)(=O)COc1ccc([N+](=O)[O-])c(C#N)c1 + O | nitration of the aromatic ring with nitric acid | -98.3 | -91.6 |
| CS(=O)(=O)COc1cccc(C#N)c1 + ClCl ⇌ CS(=O)(=O)C(Cl)Oc1cccc(C#N)c1 + Cl | chlorination of a saturated carbon | -110.0 | -107.7 |
| CS(=O)(=O)COc1cccc(C#N)c1 + ClCl ⇌ N#Cc1cccc(OCS(=O)(=O)CCl)c1 + Cl | chlorination of a saturated carbon | -92.7 | -89.3 |
| CS(=O)(=O)COc1cccc(C#N)c1 + O[N+](=O)[O-] ⇌ CS(=O)(=O)COc1cccc(C#N)c1[N+](=O)[O-] + O | nitration of the aromatic ring with nitric acid | -85.0 | -78.7 |
| CS(=O)(=O)COc1cccc(C#N)c1 + O ⇌ CS(=O)(=O)COc1cccc(C(N)=O)c1 | addition of water to the C≡N bond | -80.4 | -32.3 |
| CN(CC(=O)O)C(=O)CS + CO ⇌ COC(=O)CN(C)C(=O)CS + O | esterification with methanol | -22.4 | -18.3 |
| CN(CC(=O)O)C(=O)CS ⇌ CN(C)C(=O)CS + O=C=O | loss of carbon dioxide | -27.1 | -75.8 |
| CN(CC(=O)O)C(=O)CS + ClCl ⇌ CN(C(=O)CS)C(Cl)C(=O)O + Cl | chlorination of a saturated carbon | -106.6 | -104.5 |
| CN(CC(=O)O)C(=O)CS + CN ⇌ CNC(=O)CN(C)C(=O)CS + O | condensation of the acid with methylamine | -37.7 | -36.8 |
| CN(CC(=O)O)C(=O)CS + O ⇌ CNCC(=O)O + O=C(O)CS | hydrolysis of the C(=O)-N bond | 26.6 | 18.8 |
| CN(CC(=O)O)C(=O)CS + C ⇌ CC(=O)O + CN(C)C(=O)CS | exchange of groups with methane | 10.9 | -4.3 |
| CN(CC(=O)O)C(=O)CS + C ⇌ CCN(C)C(=O)CS + O=CO | exchange of groups with methane | 34.1 | 22.5 |
| CN(CC(=O)O)C(=O)CS + ClCl ⇌ CN(CC(=O)O)C(=O)C(S)Cl + Cl | chlorination of a saturated carbon | -108.5 | -106.2 |
| CC(C)(C)c1cc(Br)nc(Br)c1 + O[N+](=O)[O-] ⇌ CC(C)(C)c1cc(Br)nc(Br)c1[N+](=O)[O-] + O | nitration of the aromatic ring with nitric acid | -75.8 | -68.0 |
| CC(C)(C)c1cc(Br)nc(Br)c1 + ClCl ⇌ CC(C)(C)c1cc(Br)nc(Br)c1Cl + Cl | chlorination of the aromatic ring | -93.0 | -89.0 |
| CC(C)(C)c1cc(Br)nc(Br)c1 + Cl ⇌ CC(C)(C)c1cc(Cl)nc(Br)c1 + Br | exchange of bromine for chlorine | 2.5 | 2.5 |
| CC(C)(C)c1cc(Br)nc(Br)c1 + ClCl ⇌ CC(C)(CCl)c1cc(Br)nc(Br)c1 + Cl | chlorination of a saturated carbon | -116.0 | -112.2 |
| CC(C)(C)c1cc(Br)nc(Br)c1 + C ⇌ CC + CC(C)c1cc(Br)nc(Br)c1 | exchange of groups with methane | 17.3 | 10.1 |
| CC(=O)Oc1cccc(CCS)c1 + ClCl ⇌ CC(=O)Oc1ccc(Cl)c(CCS)c1 + Cl | chlorination of the aromatic ring | -122.9 | -120.1 |
| CC(=O)Oc1cccc(CCS)c1 + O[N+](=O)[O-] ⇌ CC(=O)Oc1cc(CCS)cc([N+](=O)[O-])c1 + O | nitration of the aromatic ring with nitric acid | -125.0 | -118.3 |
| CC(=O)Oc1cccc(CCS)c1 + ClCl ⇌ CC(=O)Oc1cc(Cl)cc(CCS)c1 + Cl | chlorination of the aromatic ring | -121.3 | -118.5 |
| CC(=O)Oc1cccc(CCS)c1 + O[N+](=O)[O-] ⇌ CC(=O)Oc1cccc(CCS)c1[N+](=O)[O-] + O | nitration of the aromatic ring with nitric acid | -102.8 | -96.3 |
| CC(=O)Oc1cccc(CCS)c1 + C ⇌ CCc1cccc(OC(C)=O)c1 + CS | exchange of groups with methane | 21.1 | 9.1 |
| CC(=O)Oc1cccc(CCS)c1 + ClCl ⇌ CC(=O)Oc1cccc(CC(S)Cl)c1 + Cl | chlorination of a saturated carbon | -118.7 | -114.4 |
| CC(=O)Oc1cccc(CCS)c1 + ClCl ⇌ O=C(CCl)Oc1cccc(CCS)c1 + Cl | chlorination of a saturated carbon | -91.2 | -87.3 |
| CC(=O)Oc1cccc(CCS)c1 + C ⇌ CC(=O)Oc1cccc(C)c1 + CCS | exchange of groups with methane | 17.9 | 3.3 |
| NC(=O)c1cccnc1C(N)=O + O[N+](=O)[O-] ⇌ NC(=O)c1nccc([N+](=O)[O-])c1C(N)=O + O | nitration of the aromatic ring with nitric acid | -87.2 | -81.4 |
| NC(=O)c1cccnc1C(N)=O + O[N+](=O)[O-] ⇌ NC(=O)c1cc([N+](=O)[O-])cnc1C(N)=O + O | nitration of the aromatic ring with nitric acid | -108.9 | -103.4 |
| NC(=O)c1cccnc1C(N)=O + ClCl ⇌ NC(=O)c1nccc(Cl)c1C(N)=O + Cl | chlorination of the aromatic ring | -106.0 | -106.3 |
| NC(=O)c1cccnc1C(N)=O + C ⇌ Cc1cccnc1C(N)=O + NC=O | exchange of groups with methane | 27.0 | 14.0 |
| NC(=O)c1cccnc1C(N)=O + ClCl ⇌ NC(=O)c1ccc(Cl)nc1C(N)=O + Cl | chlorination of the aromatic ring | -127.0 | -124.9 |
| NC(=O)c1cccnc1C(N)=O + O ⇌ N + NC(=O)c1ncccc1C(=O)O | hydrolysis of the C(=O)-N bond | 3.9 | 5.2 |
| NC(=O)c1cccnc1C(N)=O + O ⇌ N + NC(=O)c1cccnc1C(=O)O | hydrolysis of the C(=O)-N bond | 14.0 | 15.0 |
| NC(=O)c1cccnc1C(N)=O + C ⇌ Cc1ncccc1C(N)=O + NC=O | exchange of groups with methane | 42.6 | 28.2 |
| CC(=O)OC1CC(Cl)C(=O)O1 ⇌ CC(=O)OC1C=CC(=O)O1 + Cl | loss of hydrogen chloride | 41.9 | -3.0 |
| CC(=O)OC1CC(Cl)C(=O)O1 + O ⇌ CC(=O)O + O=C1OC(O)CC1Cl | hydrolysis of the C(=O)-O bond | -1.8 | -7.3 |
| CC(=O)OC1CC(Cl)C(=O)O1 + ClCl ⇌ CC(=O)OC1OC(=O)C(Cl)C1Cl + Cl | chlorination of a saturated carbon | -106.9 | -103.9 |
| CC(=O)OC1CC(Cl)C(=O)O1 + C ⇌ CC + O=COC1CC(Cl)C(=O)O1 | exchange of groups with methane | 45.3 | 44.0 |
| CC(=O)OC1CC(Cl)C(=O)O1 + O ⇌ CC(=O)OC1CC(O)C(=O)O1 + Cl | exchange of chlorine for hydroxyl | 4.3 | 6.6 |
| CC(=O)OC1CC(Cl)C(=O)O1 + ClCl ⇌ CC(=O)OC1CC(Cl)(Cl)C(=O)O1 + Cl | chlorination of a saturated carbon | -99.1 | -95.8 |
| NC1CCC([N+](=O)[O-])C1 + ClCl ⇌ NC1CC(Cl)C([N+](=O)[O-])C1 + Cl | chlorination of a saturated carbon | -115.3 | -113.1 |
| NC1CCC([N+](=O)[O-])C1 + 3 [H][H] ⇌ NC1CCC(N)C1 + 2 O | reduction of the nitro group with hydrogen | -421.2 | -406.5 |
| NC1CCC([N+](=O)[O-])C1 + ClCl ⇌ NC1CC([N+](=O)[O-])CC1Cl + Cl | chlorination of a saturated carbon | -127.5 | -123.1 |
| NCc1cccc(OCBr)c1 + N ⇌ NCOc1cccc(CN)c1 + Br | exchange of bromine for amino | -2.9 | -0.8 |
| NCc1cccc(OCBr)c1 + ClCl ⇌ NC(Cl)c1cccc(OCBr)c1 + Cl | chlorination of a saturated carbon | -141.6 | -136.5 |
| NCc1cccc(OCBr)c1 + ClCl ⇌ NCc1cc(Cl)cc(OCBr)c1 + Cl | chlorination of the aromatic ring | -122.3 | -119.5 |
| NCc1cccc(OCBr)c1 + ClCl ⇌ NCc1cccc(OCBr)c1Cl + Cl | chlorination of the aromatic ring | -113.6 | -110.2 |
| NCc1cccc(OCBr)c1 + O[N+](=O)[O-] ⇌ NCc1cccc(OCBr)c1[N+](=O)[O-] + O | nitration of the aromatic ring with nitric acid | -101.3 | -93.7 |
| NCc1cccc(OCBr)c1 + C ⇌ CN + Cc1cccc(OCBr)c1 | exchange of groups with methane | 18.2 | 8.0 |
| NCc1cccc(OCBr)c1 + ClCl ⇌ NCc1cccc(OC(Cl)Br)c1 + Cl | chlorination of a saturated carbon | -105.8 | -103.0 |
| NCc1cccc(OCBr)c1 + Cl ⇌ NCc1cccc(OCCl)c1 + Br | exchange of bromine for chlorine | 8.3 | 7.5 |
| CC(=O)NC=CC=C=O + ClCl ⇌ O=C=CC=CNC(=O)CCl + Cl | chlorination of a saturated carbon | -113.4 | -108.9 |
| CC(=O)NC=CC=C=O + Cl ⇌ CC(=O)NC(Cl)CC=C=O | addition of hydrogen chloride to the C=C bond | -39.9 | 5.0 |
| CC(=O)NC=CC=C=O + C=C ⇌ CC(=O)NC1C=CC(=O)CC1 | Diels-Alder reaction with ethylene | -191.0 | -130.7 |
| CC(=O)NC=CC=C=O + Br ⇌ CC(=O)NCC(Br)C=C=O | addition of hydrogen bromide to the C=C bond | -49.8 | -2.8 |
| CC(=O)NC=CC=C=O + Cl ⇌ CC(=O)NCC(Cl)C=C=O | addition of hydrogen chloride to the C=C bond | -41.8 | 4.4 |
| CC(=O)NC=CC=C=O + BrBr ⇌ CC(=O)NC(Br)C(Br)C=C=O | addition of bromine to the C=C bond | -100.7 | -49.8 |
| CC(=O)NC=CC=C=O + O ⇌ CC(=O)NC(O)CC=C=O | addition of water to the C=C bond | -45.0 | 4.6 |
| CC(=O)NC=CC=C=O + O ⇌ CC(=O)NCC(O)C=C=O | addition of water to the C=C bond | -31.9 | 20.4 |
| CN(C)CCc1ccccc1 + ClCl ⇌ CN(C)C(Cl)Cc1ccccc1 + Cl | chlorination of a saturated carbon | -151.6 | -148.2 |
| CN(C)CCc1ccccc1 + ClCl ⇌ CN(C)CCc1ccc(Cl)cc1 + Cl | chlorination of the aromatic ring | -123.4 | -120.9 |
| CN(C)CCc1ccccc1 + ClCl ⇌ CN(C)CCc1ccccc1Cl + Cl | chlorination of the aromatic ring | -126.0 | -122.3 |
| CN(C)CCc1ccccc1 + O[N+](=O)[O-] ⇌ CN(C)CCc1ccccc1[N+](=O)[O-] + O | nitration of the aromatic ring with nitric acid | -124.5 | -113.8 |
| CN(C)CCc1ccccc1 + ClCl ⇌ CN(C)CC(Cl)c1ccccc1 + Cl | chlorination of a saturated carbon | -122.2 | -118.9 |
| CN(C)CCc1ccccc1 + C ⇌ CCc1ccccc1 + CN(C)C | exchange of groups with methane | 15.4 | 9.1 |
| CN(C)CCc1ccccc1 + O[N+](=O)[O-] ⇌ CN(C)CCc1cccc([N+](=O)[O-])c1 + O | nitration of the aromatic ring with nitric acid | -130.1 | -122.5 |
| CN(C)CCc1ccccc1 + C ⇌ CCN(C)C + Cc1ccccc1 | exchange of groups with methane | 12.0 | 0.7 |